Computed geometry (isolated molecules, Å, at the energy minimum)

24
C6H9ClF3N3SSi
C 1.9992 0.3962 -1.3888
C -0.8660 1.7822 1.9093
N -2.1695 -0.0644 1.5570
C -1.0045 0.9191 -1.5339
H 0.7773 -2.6579 -1.1473
N -3.0461 0.7094 2.0876
F 1.3522 -0.3448 2.7617
Cl 0.4873 2.8031 1.8817
H 2.7920 -0.2589 -1.0311
H 2.1638 1.3903 -0.9720
H 0.1176 -1.9899 -2.6394
H -2.0024 0.5830 -1.2515
N 0.1336 -0.2068 0.8436
F 0.1527 -2.0319 2.2289
Si 0.3163 -0.2382 -0.9276
H -0.9628 0.9666 -2.6236
S -2.3927 2.2171 2.4880
H 2.0859 0.4676 -2.4747
C 0.0409 -1.9638 -1.5511
C 0.8650 -1.0213 1.7122
H -0.9512 -2.3196 -1.2717
F 1.8990 -1.5603 1.0589
C -0.9259 0.4915 1.4383
H -0.8616 1.9318 -1.1543
SMILES: C[Si](C)(C)N(c1nnsc1Cl)C(F)(F)F